Acidities of [N-]=[N+]=CC(=O)CCF, calculated (isolated molecules, 298.15 K, from a machine-learned potential, ±1.9 kJ/mol)

ion formed: atom | deprotonation enthalpy (kJ/mol)
[N-]=[N+]=CC(=O)[CH-]CF: C | 1478